Conformers (computed, isolated molecules, atoms numbered as in the SMILES, hydrogens last, ±0.004 eV)

C#CC/C=C/C=C/C=C/C#CC:

conformer	shape	ΔE (eV)
1	C2-C3-C4-C5 0°; C4-C5-C6-C7 180°; C6-C7-C8-C9 180°	0.000
2	C2-C3-C4-C5 123°; C4-C5-C6-C7 179°; C6-C7-C8-C9 179°	0.027
3	C2-C3-C4-C5 0°; C4-C5-C6-C7 -30°; C6-C7-C8-C9 179°	0.138
4	C2-C3-C4-C5 0°; C4-C5-C6-C7 -180°; C6-C7-C8-C9 25°	0.144
5	C2-C3-C4-C5 126°; C4-C5-C6-C7 30°; C6-C7-C8-C9 -180°	0.161

C#CC/C=C/C=C/C=C\C#CC:

conformer	shape	ΔE (eV)
1	C2-C3-C4-C5 0°; C4-C5-C6-C7 -180°; C6-C7-C8-C9 -180°	0.000
2	C2-C3-C4-C5 122°; C4-C5-C6-C7 179°; C6-C7-C8-C9 179°	0.026
3	C2-C3-C4-C5 0°; C4-C5-C6-C7 28°; C6-C7-C8-C9 180°	0.133
4	C2-C3-C4-C5 123°; C4-C5-C6-C7 28°; C6-C7-C8-C9 180°	0.156
5	C2-C3-C4-C5 -125°; C4-C5-C6-C7 27°; C6-C7-C8-C9 -180°	0.158

COc1ccc(N[C@@H](C#N)C(=O)O)cc1:

conformer	shape	ΔE (eV)
1	C1-O2-C3-C4 -180°; C5-C6-N7-C8 154°; C6-N7-C8-C9 89°; N7-C8-C11-O12 10°; C8-C11-O13-H23 -179°; hydrogen bond N7-H···O12 2.16 Å	0.000
2	C1-O2-C3-C4 -179°; C5-C6-N7-C8 27°; C6-N7-C8-C9 53°; N7-C8-C11-O12 -21°; C8-C11-O13-H23 177°	0.010
3	C1-O2-C3-C4 -179°; C5-C6-N7-C8 -30°; C6-N7-C8-C9 90°; N7-C8-C11-O12 9°; C8-C11-O13-H23 -179°; hydrogen bond N7-H···O12 2.15 Å	0.013
4	C1-O2-C3-C4 -179°; C5-C6-N7-C8 -33°; C6-N7-C8-C9 178°; N7-C8-C11-O12 -26°; C8-C11-O13-H23 178°	0.057

CC(=O)OC/C=C\CO:

conformer	shape	ΔE (eV)
1	C1-C2-O4-C5 -177°; C2-O4-C5-C6 82°; O4-C5-C6-C7 -117°; C6-C7-C8-O9 4°; C7-C8-O9-H19 59°; hydrogen bond O9-H···O3 1.89 Å	0.000
2	C1-C2-O4-C5 175°; C2-O4-C5-C6 -83°; O4-C5-C6-C7 112°; C6-C7-C8-O9 126°; C7-C8-O9-H19 -59°	0.130
3	C1-C2-O4-C5 -178°; C2-O4-C5-C6 177°; O4-C5-C6-C7 -58°; C6-C7-C8-O9 91°; C7-C8-O9-H19 -58°	0.142
4	C1-C2-O4-C5 180°; C2-O4-C5-C6 177°; O4-C5-C6-C7 130°; C6-C7-C8-O9 -128°; C7-C8-O9-H19 57°	0.150

COCC/C(=N\O)c1ccc(F)cc1:

conformer	shape	ΔE (eV)
1	C1-O2-C3-C4 -175°; O2-C3-C4-C5 68°; C3-C4-C5-N6 77°; C5-N6-O7-H22 179°; C4-C5-C8-C9 29°	0.000
2	C1-O2-C3-C4 -180°; O2-C3-C4-C5 -177°; C3-C4-C5-N6 -84°; C5-N6-O7-H22 -179°; C4-C5-C8-C9 -16°	0.039

CC(C)[C@@H]1CC[C@@]2(N(C)C)OCC[C@H]2C[C@@H]1S(N)(=O)=O:

conformer	shape	ΔE (eV)
1	C1-C2-C4-C5 53°; C6-C7-N8-C9 46°; C15-C16-S17-N18 -93°; C16-S17-N18-H47 63°; hydrogen bond N18-H···N8 2.01 Å	0.000
2	C1-C2-C4-C5 -169°; C6-C7-N8-C9 -58°; C15-C16-S17-N18 150°; C16-S17-N18-H47 -119°	0.035
3	C1-C2-C4-C5 66°; C6-C7-N8-C9 44°; C15-C16-S17-N18 180°; C16-S17-N18-H47 -119°	0.041
4	C1-C2-C4-C5 -61°; C6-C7-N8-C9 -63°; C15-C16-S17-N18 66°; C16-S17-N18-H47 110°	0.103
5	C1-C2-C4-C5 -170°; C6-C7-N8-C9 -57°; C15-C16-S17-N18 -88°; C16-S17-N18-H47 -109°	0.114